**Isomers of C8H8ClN3O2S (calculated, isolated molecules, 298.15 K, ±0.7 kcal/mol)**

isomer,ΔH relative to the lowest isomer listed (kcal/mol)
O=[N+]([O-])c1ccc(NC(=S)NCCl)cc1,14.0
C#C[C@@H](N)Nc1cc(C(=O)OCCl)sn1,0.0